Calculated acidities (isolated molecules, 298.15 K, from a machine-learned potential, ±2 kJ/mol)

C=C(C)C1C(=O)NC(=O)C1c1ccc(N)cc1

ion formed	atom	deprotonation enthalpy (kJ/mol)
C=C(C)C1C(=O)[N-]C(=O)C1c1ccc(N)cc1	N	1419
C=C(C)[C-]1C(=O)NC(=O)C1c1ccc(N)cc1	C	1431
C=C(C)C1C(=O)NC(=O)[C-]1c1ccc(N)cc1	C	1434
C=C(C)C1C(=O)NC(=O)C1c1ccc([NH-])cc1	N	1502

C=CC1C(=O)NC(=O)C1C#N

ion formed	atom	deprotonation enthalpy (kJ/mol)
C=CC1C(=O)[N-]C(=O)C1C#N	N	1367
C=CC1C(=O)NC(=O)[C-]1C#N	C	1370
C=C[C-]1C(=O)NC(=O)C1C#N	C	1385